Calculated isomers (gas phase, 298.15 K):

C12H17ClO2S (±3 kJ/mol)

| isomer | enthalpy above the lowest of these (kJ/mol) |
| --- | --- |
| CS(=O)(=O)C[C@H](CCCl)Cc1ccccc1 | 0.0 |
| C#C[C@H]1CC[C@@H]1[C@H](OCCO)[C@@H]1SC[C@H]1Cl | 323.0 |

C12H20N2O (±3 kJ/mol)

| isomer | enthalpy above the lowest of these (kJ/mol) |
| --- | --- |
| COc1nc(C(C)C)cc(C(C)(C)C)n1 | 0.0 |
| O=C([C@H]1CCNC1)[C@H]1NC[C@@H]2CCC[C@@H]21 | 81.5 |
| CC(C)(C)c1nc([C@H](O)C2CCC2)c[nH]1 | 81.8 |
| CCc1nc(OC)c(CC2(C)CCC2)[nH]1 | 122.9 |
| CCOc1ccc(C(C)(C)C)c(NN)c1 | 156.6 |

C13H16O4 (±3 kJ/mol)

| isomer | enthalpy above the lowest of these (kJ/mol) |
| --- | --- |
| Cc1ccc(CC(=O)OC(=O)CCCO)cc1 | 0.0 |
| CCCC(=O)OC(=O)Cc1ccc(OC)cc1 | 31.9 |
| CC(C)CC(=O)OC(=O)COc1ccccc1 | 34.7 |
| COC/C(O)=C/C(=O)Cc1ccc(OC)cc1 | 152.2 |

C11H6ClF3N6O3 (±4 kJ/mol)

| isomer | enthalpy above the lowest of these (kJ/mol) |
| --- | --- |
| Nc1onnc1OCc1cnc2nc(OC(F)(F)F)cnc2c1Cl | 0.0 |
| O=C(CO[C@H](O)n1nnnc1C#CC(F)(F)F)c1ccnc(Cl)n1 | 161.0 |

C9H16O (±0.8 kJ/mol)

| isomer | enthalpy above the lowest of these (kJ/mol) |
| --- | --- |
| CO[C@H]1CCC[C@@H]1C1CC1 | 0.0 |
| CO[C@H]1CCC[C@H]1C1CC1 | 1.0 |

C7H10ClF2NO3 (±1 kJ/mol)

| isomer | enthalpy above the lowest of these (kJ/mol) |
| --- | --- |
| O=C(O)[C@H]1[C@@H](Cl)OCCN[C@H]1C(F)F | 0.0 |
| O=C(O)[C@H]1[C@H](Cl)OCCN[C@@H]1C(F)F | 1.0 |
| O=C(O)[C@@H]1[C@H](C(F)F)NCCO[C@H]1Cl | 4.1 |
| O=C(O)[C@H]1[C@H](C(F)F)NCCO[C@H]1Cl | 5.4 |

C12H20O2S (±1 kJ/mol)

| isomer | enthalpy above the lowest of these (kJ/mol) |
| --- | --- |
| COC(=O)[C@]12CCCCC[C@@H]1CCCS2 | 0.0 |
| COC(=O)[C@]12CCCCC[C@H]1CCCS2 | 1.1 |

C7H10F2N4OS (±1 kJ/mol)

| isomer | enthalpy above the lowest of these (kJ/mol) |
| --- | --- |
| FC(F)[C@H]1NCC[C@@H]1COc1nnns1 | 0.0 |
| FC(F)[C@H]1NCC[C@H]1COc1nnns1 | 8.9 |